Tautomers, computed (gas phase, 298.15 K, machine-learned potential, ±0.018 eV)

tautomer A        tautomer B        ΔH (A to B) (eV)  ΔG (A to B) (eV)
N=C(CC(F)F)C(F)F  NC(=CC(F)F)C(F)F  0.060             0.060
N=C(CC(F)F)C(F)F  NC(CC(F)F)=C(F)F  0.346             0.359